# Interaction energies (computed, isolated molecules, molecules kept rigid in the shapes that they have in contact, zero with the same shapes far apart, ±0.1 kcal/mol)

## NCCC=O and uracil (O=c1cc[nH]c(=O)[nH]1), N···H

distance (Å): interaction energy (kcal/mol)
1.53: -8.2
1.73: -13.5
1.93: -14.7
2.13: -14.0
2.33: -12.6
2.63: -10.3
2.93: -8.2
3.43: -5.7
3.93: -4.0
4.93: -2.2
5.93: -1.3
7.93: -0.5

## [SiH3]C1C=C1 and furan (c1ccoc1), Si···C

3.39: -1.8
3.59: -3.2
3.79: -3.5
3.99: -3.4
4.19: -3.0
4.49: -2.4
4.79: -1.8
5.29: -1.2
5.79: -0.8
6.79: -0.3
7.79: -0.2
9.79: -0.1

## CBS and ethane (CC), S···C

3.64: -0.8
3.84: -1.6
4.04: -1.8
4.24: -1.7
4.44: -1.4
4.74: -1.1
5.04: -0.8
5.54: -0.5
6.04: -0.3
7.04: -0.1
8.04: 0.0
10.04: 0.0

## FC[C@@H]1CCO1 and acetic acid (CC(=O)O), O···C

2.60: -2.4
2.80: -4.7
3.00: -5.3
3.20: -5.0
3.40: -4.3
3.70: -3.3
4.00: -2.5
4.50: -1.5
5.00: -1.0
6.00: -0.4
7.00: -0.2
9.00: -0.1

## C[C@@](N)(O)CF and dimethyl sulfide (CSC), H···S

2.24: -2.7
2.44: -4.5
2.64: -4.9
2.84: -4.7
3.04: -4.1
3.34: -3.2
3.64: -2.4
4.14: -1.4
4.64: -0.9
5.64: -0.3
6.64: -0.1
8.64: 0.0

## C/N=C(/N)CO and ethanol (CCO), H···O

1.50: -5.2
1.70: -10.0
1.90: -11.1
2.10: -10.5
2.30: -9.3
2.60: -7.2
2.90: -5.3
3.40: -3.2
3.90: -1.9
4.90: -0.7
5.90: -0.3
7.90: -0.1